Acidities, calculated (gas phase, 298.15 K, from a machine-learned potential, ±0.02 eV)

CC(=O)OCC(C)C#N

{"ion_formed": "[CH2-]C(=O)OCC(C)C#N", "atom": "C", "deprotonation_enthalpy_ev": 15.645}

OB(O)C=CCc1ccccc1

{"ion_formed": "[O-]B(O)C=CCc1ccccc1", "atom": "O", "deprotonation_enthalpy_ev": 15.245}

CN(C)COB(O)O

{"ion_formed": "CN(C)COB([O-])O", "atom": "O", "deprotonation_enthalpy_ev": 15.433}